**Calculated conformers of CC(=O)O/C=C/C(=O)OCc1cccs1 (isolated molecules, atoms numbered as in the SMILES, hydrogens last, ±0.4 kJ/mol)**

| conformer | shape | relative energy (kJ/mol) |
| --- | --- | --- |
| 1 | C1-C2-O4-C5 -180°; C2-O4-C5-C6 -179°; C5-C6-C7-O8 1°; C6-C7-O9-C10 179°; C7-O9-C10-C11 -85° | 0.0 |
| 2 | C1-C2-O4-C5 180°; C2-O4-C5-C6 180°; C5-C6-C7-O8 -178°; C6-C7-O9-C10 -177°; C7-O9-C10-C11 82° | 0.5 |
| 3 | C1-C2-O4-C5 -179°; C2-O4-C5-C6 180°; C5-C6-C7-O8 176°; C6-C7-O9-C10 176°; C7-O9-C10-C11 -83° | 0.6 |
| 4 | C1-C2-O4-C5 -179°; C2-O4-C5-C6 -178°; C5-C6-C7-O8 1°; C6-C7-O9-C10 179°; C7-O9-C10-C11 -179° | 3.0 |
| 5 | C1-C2-O4-C5 -178°; C2-O4-C5-C6 -177°; C5-C6-C7-O8 -178°; C6-C7-O9-C10 -179°; C7-O9-C10-C11 -178° | 8.2 |